Geometry (computed, isolated molecules, Å, at the energy minimum)

12
C4H5BN2
C 0.9880 -1.8154 -1.0400
C -0.8323 1.1270 1.8182
C 0.4027 -0.9266 -0.0361
H -0.4344 -1.4428 0.4331
N 1.4469 -2.4922 -1.8568
B -0.6838 1.4389 0.3197
N -0.9242 0.8547 2.9425
H 1.1431 -0.7583 0.7454
H -0.7729 0.2268 -1.4538
H 0.7832 0.8967 -1.1546
C -0.0521 0.4008 -0.6470
H -1.0642 2.4906 -0.0705
SMILES: N#CBCCC#N

11
C3H5BClN
C -0.5538 -0.5297 0.9866
C -0.5287 0.1084 -1.9701
N -1.4032 -0.2741 -2.6300
C 0.6212 0.2643 0.4590
Cl -0.3941 -0.8359 2.7402
H -1.4926 -0.0011 0.8489
H 1.4847 1.2230 -1.5569
H -0.6307 -1.5014 0.5082
H 1.5622 -0.2576 0.6710
H 0.7223 1.2106 1.0021
B 0.6128 0.5935 -1.0590
SMILES: N#CBCCCl

20
C8H7BN2O2
H 0.6225 -0.2505 -2.8617
H 2.1279 0.3436 -2.1062
B 0.4431 1.7983 -1.9718
H 1.4733 -0.1702 2.5678
C -0.9969 2.0484 -2.4561
H 2.3096 0.5476 0.3342
C -0.3746 -0.8873 1.7693
C 0.8795 -0.3042 1.6778
H -1.3374 -0.8156 -1.4548
C 1.3336 0.0915 0.4287
O -0.1272 -1.1304 4.0471
H -2.1571 -1.5339 0.7832
N -0.8623 -1.3120 3.0884
O -1.9715 -1.8204 3.1431
C 0.5529 -0.1094 -0.7140
C -1.1859 -1.0811 0.6625
C 1.0424 0.3647 -2.0707
C -0.7166 -0.6802 -0.5796
H 1.0203 2.6848 -1.4383
N -2.0756 2.2162 -2.8490
SMILES: N#CBCc1ccc([N+](=O)[O-])cc1

17
C7H7BN2
H 1.0535 1.1107 -1.3486
N 1.9927 -2.0489 -2.4611
H -2.1870 -0.7060 -0.9025
H -0.5216 -2.6752 -0.2102
C -0.4617 0.2626 -0.0681
C -1.1412 -0.5511 -1.1529
C 0.6613 1.0410 -0.3432
H -0.5342 0.9037 3.2538
C 1.2715 1.7346 0.6945
C 1.0310 -1.9618 -1.8183
C -0.8881 0.1984 1.2578
N 0.8561 1.6939 1.9627
H 2.1383 2.3518 0.4976
B -0.2694 -1.8326 -1.0041
H -1.0479 -0.0507 -2.1131
C -0.2084 0.9310 2.2222
H -1.7448 -0.4014 1.5334
SMILES: N#CBCc1ccncc1

8
C2H3BBrN
Br 2.4151 -0.2566 -0.0302
N -0.3097 1.2027 2.2364
B 0.7036 -0.4831 -0.7826
H 0.6288 -1.0291 -1.8303
C -0.6024 0.0223 -0.0748
H -1.1148 0.6967 -0.7673
C -0.4467 0.6814 1.2139
H -1.2739 -0.8344 0.0348
SMILES: N#CCBBr

17
C5H8BNO2
H 0.8081 0.4283 -0.7140
O 1.8490 -0.4333 2.3833
C 0.1048 -0.0521 -0.0210
H 0.0098 -1.7886 1.2586
C 0.6978 -1.3484 0.5371
H 0.8732 -2.0683 -0.2579
B -1.2628 -0.1773 -0.7444
C -1.9782 1.0702 -1.3918
N -0.7062 3.3295 -1.0665
H -2.9906 1.1490 -0.9872
C -1.2880 2.3428 -1.2253
H -2.1159 0.8693 -2.4584
H -0.0092 0.6938 0.7760
C 2.0123 -1.1004 1.2196
O 3.0952 -1.4163 0.8022
H 2.7348 -0.2779 2.7342
H -1.8342 -1.2203 -0.8446
SMILES: N#CCBCCC(=O)O